Calculated effects of one substituent (gas phase, 298.15 K, machine-learned potential, ±0.02 eV)

Bond dissociation enthalpy:

substituent: molecule | product | bond dissociation enthalpy (eV)
methoxy: COC(CO)CSC | COC(C[O])CSC + [H] | 4.541
methyl: CSCC(C)CO | CSCC(C)C[O] + [H] | 4.582
methoxycarbonyl: COC(=O)C(CO)CSC | COC(=O)C(C[O])CSC + [H] | 4.661
hydroxymethyl: CSCC(CO)CO | CSCC(C[O])CO + [H] | 4.565
H: CSCCCO | CSCCC[O] + [H] | 4.569
hydroxy: CSCC(O)CO | CSCC(O)C[O] + [H] | 4.633

Deprotonation enthalpy:

substituent: molecule | product | deprotonation enthalpy (eV)
isopropyl: CC(C)c1cccc(C(=O)CBr)c1 | CC(C)c1cccc(C(=O)[CH-]Br)c1 | 15.232
cyano: N#Cc1cccc(C(=O)CBr)c1 | N#Cc1cccc(C(=O)[CH-]Br)c1 | 14.815
methoxy: COc1cccc(C(=O)CBr)c1 | COc1cccc(C(=O)[CH-]Br)c1 | 15.194
benzyl: O=C(CBr)c1cccc(Cc2ccccc2)c1 | O=C([CH-]Br)c1cccc(Cc2ccccc2)c1 | 15.202
methoxycarbonyl: COC(=O)c1cccc(C(=O)CBr)c1 | COC(=O)c1cccc(C(=O)[CH-]Br)c1 | 15.054
aminomethyl: NCc1cccc(C(=O)CBr)c1 | NCc1cccc(C(=O)[CH-]Br)c1 | 15.170
bromo: O=C(CBr)c1cccc(Br)c1 | O=C([CH-]Br)c1cccc(Br)c1 | 15.009
methylthio: CSc1cccc(C(=O)CBr)c1 | CSc1cccc(C(=O)[CH-]Br)c1 | 15.124